**Bonds broken and formed, computed (gas phase, 298.15 K, bond dissociation enthalpies in kJ/mol, from a machine-learned potential, ±2 kJ/mol)**

COc1csc(C2CC2)n1 + S (hydrogen sulfide) -> SC1CC1 (mercaptocyclopropane) + COc1cscn1
Broken: C-C in COc1csc(C2CC2)n1 482.4, S-H in S (hydrogen sulfide) 380.5
Formed: C-S in SC1CC1 (mercaptocyclopropane) 349.3, C-H in COc1cscn1 469.5
ΔH = 862.9 - 818.8 = 44.1 kJ/mol

CC(=O)NC1CCC(c2ccccc2)C1 + [H][H] (hydrogen) -> c1ccccc1 (benzene) + CC(=O)NC1CCCC1 (acetamidocyclopentane)
Broken: C-C in CC(=O)NC1CCC(c2ccccc2)C1 414.3, H-H in [H][H] (hydrogen) 435.4
Formed: C-H in c1ccccc1 (benzene) 471.0, C-H in CC(=O)NC1CCCC1 (acetamidocyclopentane) 401.7
ΔH = 849.7 - 872.7 = -23.0 kJ/mol

CC(=O)NCC=CF + [H][H] (hydrogen) -> C=CF + CNC(C)=O (N-methylacetamide)
Broken: C-C in CC(=O)NCC=CF 408.8, H-H in [H][H] (hydrogen) 435.4
Formed: C-H in C=CF 482.2, C-H in CNC(C)=O (N-methylacetamide) 391.9
ΔH = 844.2 - 874.1 = -29.9 kJ/mol

Nc1c[nH]c(Br)n1 + F (hydrogen fluoride) -> NF + Brc1ncc[nH]1
Broken: N-C in Nc1c[nH]c(Br)n1 455.3, F-H in F (hydrogen fluoride) 570.3
Formed: N-F in NF 291.8, C-H in Brc1ncc[nH]1 493.9
ΔH = 1025.6 - 785.7 = 239.9 kJ/mol